**Computed enthalpies of isomers (isolated molecules, 298.15 K, machine-learned potential, ±0.2 kcal/mol)**

C8H6FNO2:

isomer: relative enthalpy (kcal/mol)
O=[N+]([O-])/C=C/c1ccc(F)cc1: 0.0
O=[N+]([O-])/C=C\c1ccc(F)cc1: 5.5

C11H11F3O2S:

CS(=O)(=O)C/C=C/c1ccc(C(F)(F)F)cc1: 0.0
CS(=O)(=O)C/C=C\c1ccc(C(F)(F)F)cc1: 1.6

C13H16O:

C=C[C@@H]1CC[C@@H](Oc2ccccc2)C1: 0.0
C=C[C@@H]1CC[C@H](Oc2ccccc2)C1: 0.1

C11H12O:

C=C(C)/C=C/C=C/c1ccco1: 0.0
C=C(C)/C=C/C=C\c1ccco1: 1.6
C=C(C)/C=C\C=C\c1ccco1: 4.0
C=C(C)/C=C\C=C/c1ccco1: 6.6

C13H18N4O4S:

C[C@@H]1C[C@@](C=O)(CN)C[C@@H]2OC[C@@H](OC(=O)c3nnns3)[C@@H]12: 0.0
C[C@@H]1C[C@@](C=O)(CN)C[C@H]2OC[C@@H](OC(=O)c3nnns3)[C@@H]12: 1.5
C[C@@H]1C[C@@](C=O)(CN)C[C@H]2OC[C@@H](OC(=O)c3nnns3)[C@H]12: 3.3
C[C@@H]1C[C@@](C=O)(CN)C[C@H]2OC[C@H](OC(=O)c3nnns3)[C@H]12: 5.8

C4H9N3O:

O/N=C/[C@@H]1CNCN1: 0.0
O/N=C\[C@@H]1CNCN1: 0.9

C15H18N6O:

O=C(N[C@@H]1CCC[C@H]2CNC[C@H]21)c1cc2nncnc2cn1: 0.0
O=C(N[C@@H]1CCC[C@@H]2CNC[C@H]21)c1cc2nncnc2cn1: 0.2
O=C(N[C@@H]1CCC[C@@H]2CNC[C@@H]21)c1cc2nncnc2cn1: 0.4
O=C(N[C@@H]1CCC[C@H]2CNC[C@@H]21)c1cc2nncnc2cn1: 1.3

C13H20OSi:

Cc1ccc(/C=C/[C@@H](O)[Si](C)(C)C)cc1: 0.0
Cc1ccc(/C=C\[C@@H](O)[Si](C)(C)C)cc1: 3.0